Conformers (calculated, gas phase, atoms numbered as in the SMILES, hydrogens last, machine-learned potential, ±0.004 eV)

O=C(CCc1ccccc1)SCCO

conformer	shape	ΔE (eV)
1	O1-C2-C3-C4 -65°; C2-C3-C4-C5 -58°; C3-C4-C5-C6 -77°; O1-C2-S11-C12 3°; C2-S11-C12-C13 79°	0.000
2	O1-C2-C3-C4 63°; C2-C3-C4-C5 59°; C3-C4-C5-C6 -95°; O1-C2-S11-C12 1°; C2-S11-C12-C13 -78°; hydrogen bond O14-H···O1 1.88 Å	0.074
3	O1-C2-C3-C4 -41°; C2-C3-C4-C5 -67°; C3-C4-C5-C6 -84°; O1-C2-S11-C12 -3°; C2-S11-C12-C13 -81°	0.091
4	O1-C2-C3-C4 -47°; C2-C3-C4-C5 -65°; C3-C4-C5-C6 -83°; O1-C2-S11-C12 -1°; C2-S11-C12-C13 -80°	0.116
5	O1-C2-C3-C4 2°; C2-C3-C4-C5 -180°; C3-C4-C5-C6 -89°; O1-C2-S11-C12 -1°; C2-S11-C12-C13 -82°	0.124

C=CN1C[C@H](Br)CC1=O

conformer	shape	ΔE (eV)
1	C1-C2-N3-C4 0°	0.000
2	C1-C2-N3-C4 0°	0.003
3	C1-C2-N3-C4 -176°	0.140
4	C1-C2-N3-C4 175°	0.143

17
C=CN1C[C@H](Br)CC1=O conformer 1, 0.000 eV
C 1.2323 1.9580 1.4838
C 1.2090 0.6387 1.2840
N 0.4027 -0.0015 0.3536
C -0.5145 0.6880 -0.5272
C -1.3607 -0.4455 -1.1042
Br -2.9229 -0.7390 0.0290
C -0.4453 -1.6568 -1.0479
C 0.4927 -1.3542 0.1055
O 1.2158 -2.1288 0.6871
H 0.6152 2.6432 0.9220
H 1.8876 2.3679 2.2346
H 1.8298 -0.0505 1.8377
H 0.0272 1.2080 -1.3244
H -1.1120 1.4139 0.0197
H -1.7585 -0.2218 -2.0862
H 0.1571 -1.7158 -1.9582
H -0.9553 -2.6037 -0.9089

17
C=CN1C[C@H](Br)CC1=O conformer 2, 0.003 eV
C 2.0778 -1.3481 1.2312
C 0.8691 -0.8380 1.4763
N 0.0742 -0.2095 0.5262
C 0.4667 -0.0205 -0.8573
C -0.8517 0.3944 -1.5070
Br -0.5648 1.4620 -3.0965
C -1.6093 1.1125 -0.4054
C -1.0992 0.4362 0.8561
O -1.5980 0.4639 1.9565
H 2.5426 -1.3019 0.2578
H 2.6215 -1.8262 2.0292
H 0.4053 -0.8687 2.4513
H 0.8605 -0.9425 -1.2815
H 1.2243 0.7614 -0.9499
H -1.3961 -0.4814 -1.8460
H -2.6893 1.0396 -0.4840
H -1.3337 2.1670 -0.3569

17
C=CN1C[C@H](Br)CC1=O conformer 3, 0.140 eV
C -1.1494 1.7609 -1.9207
C -0.7274 0.5305 -1.6212
N -0.1398 0.1111 -0.4234
C 0.3568 -1.2467 -0.2781
C 0.5608 -1.3901 1.2253
Br -1.0895 -2.0101 2.0630
C 0.8701 0.0265 1.6748
C 0.1424 0.8994 0.6665
O -0.1153 2.0759 0.7872
H -1.5913 1.9202 -2.8916
H -1.0682 2.5818 -1.2299
H -0.8288 -0.2762 -2.3348
H 1.3153 -1.3699 -0.7934
H -0.3524 -1.9679 -0.6771
H 1.3099 -2.1276 1.4861
H 1.9408 0.2248 1.5774
H 0.5659 0.2575 2.6899

17
C=CN1C[C@H](Br)CC1=O conformer 4, 0.143 eV
C 2.3842 -1.5616 0.4333
C 1.6372 -0.5089 0.7744
N 0.4298 -0.1078 0.1912
C -0.3305 1.0041 0.7483
C -1.3046 1.3204 -0.3800
Br -2.8921 2.2180 0.2697
C -1.5671 -0.0286 -1.0195
C -0.2524 -0.7661 -0.8061
O 0.1199 -1.7572 -1.3926
H 2.1059 -2.2330 -0.3598
H 3.2983 -1.7300 0.9808
H 1.9451 0.1490 1.5759
H 0.3209 1.8437 0.9823
H -0.8647 0.7060 1.6535
H -0.8534 2.0081 -1.0888
H -1.8248 0.0152 -2.0728
H -2.3517 -0.5711 -0.4897

CC(C)[C@H]1C=C1[SiH3]

conformer	shape	ΔE (eV)
1	C1-C2-C4-C5 -147°	0.000
2	C1-C2-C4-C5 -149°	0.002

19
CC(C)[C@H]1C=C1[SiH3] conformer 1, 0.000 eV
C -0.6751 0.9624 -1.4557
C 0.1547 1.0150 -0.1779
C 1.2428 2.0779 -0.2808
C 0.7623 -0.3404 0.1126
C 0.9858 -0.8265 1.4967
C -0.0177 -1.4019 0.8903
Si -1.4303 -2.5657 0.8479
H -1.4720 0.2225 -1.3770
H -1.1275 1.9300 -1.6739
H -0.0454 0.6887 -2.3045
H -0.5040 1.2643 0.6592
H 1.9309 1.8371 -1.0935
H 1.8214 2.1399 0.6407
H 0.8167 3.0604 -0.4845
H 1.4353 -0.6899 -0.6714
H 1.5721 -0.7433 2.3939
H -2.6632 -1.8201 0.5310
H -1.5827 -3.2369 2.1514
H -1.2043 -3.5737 -0.2048

19
CC(C)[C@H]1C=C1[SiH3] conformer 2, 0.002 eV
C -0.0071 -0.6929 -1.9430
C -0.9948 -0.2662 -0.8621
C -1.1857 -1.3736 0.1626
C -0.5350 1.0391 -0.2350
C -0.8076 1.4039 1.1770
C 0.4313 1.0567 0.9536
Si 2.1428 0.7458 1.5227
H -0.3515 -1.5867 -2.4637
H 0.9651 -0.9156 -1.4983
H 0.1347 0.0960 -2.6821
H -1.9608 -0.0724 -1.3407
H -0.2418 -1.6123 0.6561
H -1.8989 -1.0874 0.9358
H -1.5507 -2.2793 -0.3205
H -0.4347 1.8455 -0.9601
H -1.5373 1.7299 1.8963
H 2.2471 0.9538 2.9787
H 3.0674 1.6593 0.8254
H 2.5177 -0.6437 1.1972